## Calculated bonds broken and formed (gas phase, 298.15 K, bond dissociation enthalpies in kcal/mol, from a machine-learned potential, ±0.6 kcal/mol)

CCc1cc(C(N)=O)nc(CC)n1 + methane (C) → propane (CCC) + CCc1nccc(C(N)=O)n1: ΔH 8.6 kcal/mol
  broken: C-C in CCc1cc(C(N)=O)nc(CC)n1 99.9, C-H in methane (C) 104.7
  formed: C-C in propane (CCC) 89.0, C-H in CCc1nccc(C(N)=O)n1 107.0

[N-]=[N+]=CC1CC(N)CO1 + chlorine (ClCl) → [N-]=[N+]=CC1CC(N)(Cl)CO1 + hydrogen chloride (Cl): ΔH -35.1 kcal/mol
  broken: C-H in [N-]=[N+]=CC1CC(N)CO1 92.2, Cl-Cl in chlorine (ClCl) 57.8
  formed: C-Cl in [N-]=[N+]=CC1CC(N)(Cl)CO1 82.1, H-Cl in hydrogen chloride (Cl) 103.0